## Torsional profiles, calculated (gas phase, the rest relaxed at each angle, atoms numbered as in the SMILES, hydrogens last, machine-learned potential, ±0.1 kcal/mol)

### C#CC[S@@](C)=O

C2-C3-S4-C5 angle (degrees): torsional energy (kcal/mol)
0: 3.7
60: 0.0
120: 3.7
180: 2.0
240: 5.7
300: 1.1

### Fc1ccc(-c2cc(-c3ccncc3)on2)cc1

C7-C8-C9-C10 angle (degrees): torsional energy (kcal/mol)
0: 0.0
60: 2.4
120: 2.4
180: 0.0
240: 2.4
300: 2.4